## Electron affinities of radicals, computed (gas phase, 298.15 K, ±2 kJ/mol)

| radical | anion | electron affinity (kJ/mol) |
| --- | --- | --- |
| COC1[N]CCCC1Oc1nnns1 | COC1[N-]CCCC1Oc1nnns1 | 171.2 |
| [CH2]C(=O)c1cccc([N+](=O)[O-])c1 | [CH2-]C(=O)c1cccc([N+](=O)[O-])c1 | 243.1 |
| [NH]C(=O)NC=O | [NH-]C(=O)NC=O | 335.9 |
| NC(=O)[N]C=O | NC(=O)[N-]C=O | 356.7 |